**Computed reaction enthalpies from bond strengths (gas phase, 298.15 K, bond dissociation enthalpies in kJ/mol, ±2 kJ/mol)**

Cc1c[nH]c(F)n1 + BrBr → CBr + Fc1nc(Br)c[nH]1: ΔH 6.6 kJ/mol
  broken: C-C in Cc1c[nH]c(F)n1 463.3, Br-Br in BrBr 192.5
  formed: C-Br in CBr 293.5, C-Br in Fc1nc(Br)c[nH]1 355.7

Cc1nc(F)c[nH]1 + C → CF + Cc1ncc[nH]1: ΔH 26.9 kJ/mol
  broken: F-C in Cc1nc(F)c[nH]1 542.1, C-H in C 438.0
  formed: F-C in CF 461.5, C-H in Cc1ncc[nH]1 491.7